# Bond strengths (computed, isolated molecules, 298.15 K, some bonds left out, machine-learned potential, ±2 kJ/mol)

## CSc1cccnc1S(C)(=O)=O

bond: radicals formed | bond dissociation enthalpy (kJ/mol)
C-H: CSc1c[c]cnc1S(C)(=O)=O + [H] | 475
C-H: CSc1[c]ccnc1S(C)(=O)=O + [H] | 472
C-H: CSc1cc[c]nc1S(C)(=O)=O + [H] | 455
C-H: [CH2]S(=O)(=O)c1ncccc1SC + [H] | 439
C-H: [CH2]Sc1cccnc1S(C)(=O)=O + [H] | 394
C-S: C[S] + CS(=O)(=O)c1[c]cccn1 | 360
C-S: CSc1cccnc1[S](=O)=O + [CH3] | 306
C-S: CSc1[c]nccc1 + C[S](=O)=O | 303
C-S: [CH3] + CS(=O)(=O)c1ncccc1[S] | 294

## CSc1ncccc1C

C-H: CSc1nc[c]cc1C + [H] | 476
C-H: CSc1ncc[c]c1C + [H] | 469
C-H: CSc1n[c]ccc1C + [H] | 451
C-C: CSc1[c]cccn1 + [CH3] | 441
C-H: [CH2]Sc1ncccc1C + [H] | 397
C-H: [CH2]c1cccnc1SC + [H] | 377
C-S: C[S] + Cc1[c]nccc1 | 356
C-S: [CH3] + Cc1cccnc1[S] | 312

## CSc1ncccc1C#N

C-C: CSc1[c]cccn1 + [C]#N | 557
C-H: CSc1nc[c]cc1C#N + [H] | 480
C-H: CSc1ncc[c]c1C#N + [H] | 476
C-H: CSc1n[c]ccc1C#N + [H] | 452
C-H: [CH2]Sc1ncccc1C#N + [H] | 399
C-S: C[S] + N#Cc1[c]nccc1 | 359
C-S: [CH3] + N#Cc1cccnc1[S] | 319

## CSc1ncccc1C(C)(C)C

C-H: CSc1nc[c]cc1C(C)(C)C + [H] | 475
C-H: CSc1ncc[c]c1C(C)(C)C + [H] | 459
C-H: CSc1n[c]ccc1C(C)(C)C + [H] | 450
C-H: [CH2]C(C)(C)c1cccnc1SC + [H] | 418
C-C: CSc1[c]cccn1 + C[C](C)C | 401
C-H: [CH2]Sc1ncccc1C(C)(C)C + [H] | 397
C-S: C[S] + CC(C)(C)c1[c]nccc1 | 331
C-C: CSc1ncccc1[C](C)C + [CH3] | 317
C-S: [CH3] + CC(C)(C)c1cccnc1[S] | 311

## CSc1ncccc1C1CC1

C-C: CSc1[c]cccn1 + [CH]1CC1 | 477
C-H: CSc1nc[c]cc1C1CC1 + [H] | 476
C-H: CSc1ncc[c]c1C1CC1 + [H] | 469
C-H: CSc1ncccc1C1[CH]C1 + [H] | 456
C-H: CSc1n[c]ccc1C1CC1 + [H] | 451
C-H: CSc1ncccc1[C]1CC1 + [H] | 405
C-H: [CH2]Sc1ncccc1C1CC1 + [H] | 396
C-S: C[S] + [c]1ncccc1C1CC1 | 350
C-S: [CH3] + [S]c1ncccc1C1CC1 | 314

## CSc1ncccc1O

C-H: CSc1ncc[c]c1O + [H] | 478
C-O: CSc1[c]cccn1 + [OH] | 470
C-H: CSc1n[c]ccc1O + [H] | 455
C-H: [CH2]Sc1ncccc1O + [H] | 398
O-H: CSc1ncccc1[O] + [H] | 351
C-S: C[S] + Oc1[c]nccc1 | 351
C-S: [CH3] + Oc1cccnc1[S] | 279

## C[Si](C)(C)c1cccnc1

C-H: C[Si](C)(C)c1c[c]cnc1 + [H] | 472
C-H: C[Si](C)(C)c1[c]ccnc1 + [H] | 459
C-H: C[Si](C)(C)c1cc[c]nc1 + [H] | 447
C-H: C[Si](C)(C)c1[c]nccc1 + [H] | 443
C-Si: C[Si](C)C + [c]1cccnc1 | 434
C-H: [CH2][Si](C)(C)c1cccnc1 + [H] | 424
C-Si: [CH3] + C[Si](C)c1cccnc1 | 392

## C[Si](C)(C)c1ncccc1CC#N

C-H: C[Si](C)(C)c1nc[c]cc1CC#N + [H] | 472
C-H: C[Si](C)(C)c1ncc[c]c1CC#N + [H] | 465
C-C: [CH2]c1cccnc1[Si](C)(C)C + [C]#N | 450
C-H: C[Si](C)(C)c1n[c]ccc1CC#N + [H] | 447
C-H: [CH2][Si](C)(C)c1ncccc1CC#N + [H] | 419
C-Si: C[Si](C)C + N#CCc1[c]nccc1 | 398
C-C: C[Si](C)(C)c1[c]cccn1 + [CH2]C#N | 387
C-Si: [CH3] + C[Si](C)c1ncccc1CC#N | 379
C-H: C[Si](C)(C)c1ncccc1[CH]C#N + [H] | 346